## Effects of one substituent, calculated (isolated molecules, 298.15 K, from a machine-learned potential, ±2 kJ/mol)

### Bond dissociation enthalpy

substituent	molecule	product	bond dissociation enthalpy (kJ/mol)
acetamido	CC(=O)CC(C=O)CNC(C)=O	CC(=O)C[CH]C=O + [CH2]NC(C)=O	327
2-oxopropyl	CC(=O)CCC(C=O)CC(C)=O	[CH2]CC(C)=O + CC(=O)C[CH]C=O	344
formyl	CC(=O)CC(C=O)CC=O	CC(=O)C[CH]C=O + [CH2]C=O	309
methylthio	CSCC(C=O)CC(C)=O	[CH2]SC + CC(=O)C[CH]C=O	308
H	CC(=O)CC(C)C=O	CC(=O)C[CH]C=O + [CH3]	340
2-furyl	CC(=O)CC(C=O)Cc1ccco1	CC(=O)C[CH]C=O + [CH2]c1ccco1	278

### Deprotonation enthalpy

substituent	molecule	product	deprotonation enthalpy (kJ/mol)
carboxy	COC(=O)CC#CCC(=O)O	COC(=O)CC#C[CH-]C(=O)O	1458
methoxycarbonyl	COC(=O)CC#CCC(=O)OC	COC(=O)[CH-]C#CCC(=O)OC	1469
formyl	COC(=O)CC#CCC=O	COC(=O)CC#C[CH-]C=O	1445
acetyl	COC(=O)CC#CCC(C)=O	COC(=O)CC#C[CH-]C(C)=O	1462
carbamoyl	COC(=O)CC#CCC(N)=O	COC(=O)CC#C[CH-]C(N)=O	1492
cyano	COC(=O)CC#CCC#N	COC(=O)CC#C[CH-]C#N	1457
nitro	COC(=O)CC#CC[N+](=O)[O-]	COC(=O)CC#C[CH-][N+](=O)[O-]	1421
methylsulfonyl	COC(=O)CC#CCS(C)(=O)=O	COC(=O)CC#C[CH-]S(C)(=O)=O	1470

### Proton affinity

substituent	molecule	product	proton affinity (kJ/mol)
acetyl	CC(=O)C(=O)Cc1ccc(N)cc1	CC(=O)C(=[OH+])Cc1ccc(N)cc1	856
H	Nc1ccc(CC=O)cc1	Nc1ccc(CC=[OH+])cc1	839
vinyl	C=CC(=O)Cc1ccc(N)cc1	C=CC(=[OH+])Cc1ccc(N)cc1	889
methylthio	CSC(=O)Cc1ccc(N)cc1	CSC(=[OH+])Cc1ccc(N)cc1	882
mercapto	Nc1ccc(CC(=O)S)cc1	Nc1ccc(CC(=[OH+])S)cc1	859
allyl	C=CCC(=O)Cc1ccc(N)cc1	C=CCC(=[OH+])Cc1ccc(N)cc1	883
dimethylamino	CN(C)C(=O)Cc1ccc(N)cc1	CN(C)C(=[OH+])Cc1ccc(N)cc1	957
hydroxymethyl	Nc1ccc(CC(=O)CO)cc1	Nc1ccc(CC(=[OH+])CO)cc1	865
phenyl	Nc1ccc(CC(=O)c2ccccc2)cc1	Nc1ccc(CC(=[OH+])c2ccccc2)cc1	909
propynyl	CC#CC(=O)Cc1ccc(N)cc1	CC#CC(=[OH+])Cc1ccc(N)cc1	889